Electron affinities of radicals, calculated (gas phase, 298.15 K, ±0.5 kcal/mol)

radical: anion; electron affinity (kcal/mol)
CC(=O)[C]1CCCN1: CC(=O)[C-]1CCCN1; 19.7
CC(=O)C1CCC[N]1: CC(=O)C1CCC[N-]1; 26.7
CC(=O)C1CCCC[N]C1: CC(=O)C1CCCC[N-]C1; 26.9
CC(=O)[C]1CCCCCCC1: CC(=O)[C-]1CCCCCCC1; 35.3
CC(=O)[C]1CCCCNC1: CC(=O)[C-]1CCCCNC1; 36.6
[CH2]C(=O)C1CCCCCCC1: [CH2-]C(=O)C1CCCCCCC1; 43.4
CC(=O)[C]1CCCCC2CSN(CCc3ccccc3)C12: CC(=O)[C-]1CCCCC2CSN(CCc3ccccc3)C12; 46.1
[CH2]C(=O)C1CCCN1: [CH2-]C(=O)C1CCCN1; 47.5
[CH2]C(=O)C1CCCCNC1: [CH2-]C(=O)C1CCCCNC1; 47.9
[CH2]C(=O)C1CCCCC2CSN(CCc3ccccc3)C21: [CH2-]C(=O)C1CCCCC2CSN(CCc3ccccc3)C21; 49.3